Enthalpies of isomers of C10H15F3N4O, calculated (gas phase, 298.15 K, ±3 kJ/mol)

isomer,ΔH relative to the lowest isomer listed (kJ/mol)
FC(F)(F)[C@@H]1CCC[C@H](CNCc2nnon2)C1,29
C[C@@H]1CCNC[C@H]1CN(c1cnno1)C(F)(F)F,0